Relaxed molecules: calculated positions (Å); atoms in the order of the SMILES, hydrogens last

**C=CCCCNC(C)=O**

{"atoms": ["C", "C", "C", "C", "C", "N", "C", "C", "O", "H", "H", "H", "H", "H", "H", "H", "H", "H", "H", "H", "H", "H"],
 "positions": [[-1.511, -1.687, -1.803], [-0.981, -2.141, -0.668], [0.378, -1.777, -0.159], [0.338, -1.141, 1.231], [-0.554, 0.092, 1.303], [-0.198, 1.109, 0.332], [0.855, 1.94, 0.529], [1.124, 2.935, -0.575], [1.532, 1.901, 1.543], [-0.953, -1.023, -2.452], [-2.5, -1.979, -2.125], [-1.567, -2.812, -0.046], [1.003, -2.671, -0.115], [0.855, -1.093, -0.865], [1.347, -0.861, 1.534], [-0.03, -1.868, 1.96], [-0.483, 0.539, 2.293], [-1.593, -0.178, 1.121], [-0.686, 1.137, -0.545], [2.175, 2.875, -0.847], [0.51, 2.771, -1.458], [0.935, 3.934, -0.191]]}

Double bonds: C1=C2, C7=O9

**C#CCSC(=O)Cc1ccc(C)cc1**

{"atoms": ["C", "C", "C", "S", "C", "O", "C", "C", "C", "C", "C", "C", "C", "C", "H", "H", "H", "H", "H", "H", "H", "H", "H", "H", "H", "H"],
 "positions": [[-1.764, -0.484, -5.751], [-1.973, -0.204, -4.599], [-2.208, 0.14, -3.206], [-0.77, 1.041, -2.558], [-1.382, 1.328, -0.922], [-2.483, 0.99, -0.563], [-0.37, 1.999, -0.015], [0.308, 0.964, 0.849], [1.59, 0.514, 0.548], [2.196, -0.466, 1.326], [1.537, -1.022, 2.421], [2.205, -2.058, 3.279], [0.249, -0.573, 2.711], [-0.361, 0.406, 1.938], [-1.588, -0.733, -6.768], [-2.353, -0.75, -2.597], [-3.084, 0.775, -3.096], [-0.919, 2.714, 0.598], [0.366, 2.536, -0.611], [2.116, 0.928, -0.302], [3.194, -0.804, 1.075], [2.905, -2.657, 2.698], [2.764, -1.589, 4.09], [1.473, -2.728, 3.726], [-0.284, -0.997, 3.552], [-1.366, 0.733, 2.171]]}

Double bond: C5=O6
Triple bond: C1#C2
Aromatic bonds: C8:C9, C8:C14, C9:C10, C10:C11, C11:C13, C13:C14

**CC(=O)C[C@@H](O)/C=C\C(=O)S**

{"atoms": ["C", "C", "O", "C", "C", "O", "C", "C", "C", "O", "S", "H", "H", "H", "H", "H", "H", "H", "H", "H", "H"],
 "positions": [[1.148, -0.475, 2.968], [0.048, -0.795, 1.994], [-0.597, -1.822, 2.074], [-0.209, 0.226, 0.908], [-1.097, -0.322, -0.205], [-2.384, -0.653, 0.287], [-1.316, 0.702, -1.273], [-0.483, 1.044, -2.265], [0.836, 0.42, -2.477], [1.39, -0.328, -1.706], [1.559, 0.896, -4.041], [1.043, 0.545, 3.336], [2.105, -0.534, 2.449], [1.135, -1.18, 3.793], [0.748, 0.559, 0.505], [-0.69, 1.093, 1.373], [-0.608, -1.203, -0.629], [-2.236, -1.344, 0.943], [-2.275, 1.203, -1.209], [-0.782, 1.798, -2.98], [2.665, 0.17, -3.846]]}

Double bonds: C2=O3, C7=C8, C9=O10

C5 [C@@H]: H17, O6, C7 clockwise seen from C4
C7=C8 Z: C5 and C9 on the same side

**CC(C)[C@@H](O)/C=C\[Si](C)(C)C**

{"atoms": ["C", "C", "C", "C", "O", "C", "C", "Si", "C", "C", "C", "H", "H", "H", "H", "H", "H", "H", "H", "H", "H", "H", "H", "H", "H", "H", "H", "H", "H", "H", "H"],
 "positions": [[0.472, 1.772, -2.046], [-0.387, 0.584, -2.46], [-1.781, 1.044, -2.866], [-0.466, -0.442, -1.334], [-1.301, -1.508, -1.792], [0.877, -0.988, -0.958], [1.366, -1.058, 0.289], [0.556, -0.498, 1.885], [1.733, -0.949, 3.262], [-1.066, -1.395, 2.139], [0.269, 1.35, 1.91], [0.027, 2.288, -1.193], [1.48, 1.469, -1.763], [0.547, 2.488, -2.864], [0.08, 0.081, -3.312], [-1.719, 1.77, -3.678], [-2.396, 0.21, -3.191], [-2.279, 1.53, -2.025], [-0.93, 0.04, -0.464], [-1.237, -2.218, -1.149], [1.448, -1.384, -1.795], [2.351, -1.513, 0.387], [2.692, -0.444, 3.139], [1.328, -0.661, 4.234], [1.923, -2.024, 3.286], [-1.786, -1.173, 1.35], [-0.912, -2.475, 2.159], [-1.52, -1.107, 3.09], [-0.053, 1.667, 2.903], [1.183, 1.891, 1.663], [-0.499, 1.652, 1.197]]}

Double bond: C6=C7

C4 [C@@H]: H19, O5, C6 clockwise seen from C2
C6=C7 Z: C4 and Si8 on the same side

**C=CC/C=C/C=C\C=C/C(F)(F)F**

{"atoms": ["C", "C", "C", "C", "C", "C", "C", "C", "C", "C", "F", "F", "F", "H", "H", "H", "H", "H", "H", "H", "H", "H", "H", "H"],
 "positions": [[-0.796, -2.568, -3.052], [-0.469, -2.822, -1.786], [0.933, -3.0, -1.297], [1.379, -1.972, -0.299], [0.716, -0.847, 0.005], [1.223, 0.108, 0.971], [0.647, 1.269, 1.355], [-0.62, 1.748, 0.84], [-1.29, 2.871, 1.142], [-0.916, 3.95, 2.1], [-0.839, 5.133, 1.47], [-1.855, 4.085, 3.049], [0.248, 3.767, 2.727], [-1.826, -2.459, -3.357], [-0.036, -2.467, -3.816], [-1.254, -2.913, -1.042], [1.622, -2.995, -2.147], [1.034, -3.989, -0.838], [2.325, -2.168, 0.198], [-0.221, -0.643, -0.496], [2.172, -0.15, 1.427], [1.162, 1.87, 2.087], [-1.104, 1.118, 0.105], [-2.234, 3.072, 0.657]]}

Double bonds: C1=C2, C4=C5, C6=C7, C8=C9

C4=C5 E: C3 and C6 on opposite sides
C6=C7 Z: C5 and C8 on the same side
C8=C9 Z: C7 and C10 on the same side

**CC(C)(C)C=[N+]=[N-]**

{"atoms": ["C", "C", "C", "C", "C", "N", "N", "H", "H", "H", "H", "H", "H", "H", "H", "H", "H"],
 "positions": [[-0.405, 0.944, 1.009], [0.105, -0.096, 0.018], [1.593, 0.14, -0.253], [-0.085, -1.498, 0.601], [-0.653, -0.002, -1.289], [-1.598, 0.864, -1.459], [-2.43, 1.638, -1.58], [-1.462, 0.796, 1.231], [-0.273, 1.957, 0.625], [0.151, 0.862, 1.943], [1.975, -0.582, -0.977], [1.759, 1.14, -0.651], [2.168, 0.032, 0.667], [0.493, -1.609, 1.52], [-1.135, -1.682, 0.828], [0.25, -2.26, -0.104], [-0.452, -0.643, -2.132]]}

Double bonds: C5=N6, N6=N7

**COC(=O)[C@@H]1C(=O)OC[C@@H]1CC(C)=O**

{"atoms": ["C", "O", "C", "O", "C", "C", "O", "O", "C", "C", "C", "C", "C", "O", "H", "H", "H", "H", "H", "H", "H", "H", "H", "H", "H", "H"],
 "positions": [[0.012, 3.308, -0.85], [0.353, 2.022, -1.388], [-0.352, 1.012, -0.882], [-1.243, 1.138, -0.08], [0.12, -0.313, -1.42], [-1.036, -1.127, -1.991], [-1.996, -0.729, -2.576], [-0.805, -2.441, -1.755], [0.46, -2.607, -1.098], [0.749, -1.278, -0.401], [0.116, -1.22, 0.982], [0.529, 0.005, 1.774], [-0.31, 0.334, 2.973], [1.489, 0.671, 1.447], [0.209, 3.32, 0.218], [0.649, 4.014, -1.368], [-1.037, 3.524, -1.032], [0.823, -0.135, -2.235], [1.213, -2.84, -1.852], [0.363, -3.444, -0.412], [1.818, -1.103, -0.309], [-0.973, -1.266, 0.935], [0.443, -2.089, 1.561], [-0.509, -0.56, 3.565], [-1.268, 0.713, 2.614], [0.179, 1.089, 3.579]]}

Double bonds: C3=O4, C6=O7, C12=O14

**CC#C/C(=C\O)C1CC1**

{"atoms": ["C", "C", "C", "C", "C", "O", "C", "C", "C", "H", "H", "H", "H", "H", "H", "H", "H", "H", "H"],
 "positions": [[-1.141, 0.64, 3.391], [-0.578, 0.54, 2.047], [-0.11, 0.423, 0.936], [0.445, 0.355, -0.379], [0.616, 1.503, -1.057], [0.285, 2.728, -0.593], [0.828, -0.969, -0.936], [-0.241, -1.894, -1.453], [0.72, -1.24, -2.409], [-0.391, 0.401, 4.142], [-1.977, -0.048, 3.51], [-1.503, 1.649, 3.582], [1.042, 1.533, -2.048], [-0.073, 2.613, 0.298], [1.649, -1.455, -0.425], [-1.254, -1.521, -1.44], [-0.132, -2.95, -1.262], [0.329, -0.457, -3.04], [1.484, -1.851, -2.863]]}

Double bond: C4=C5
Triple bond: C2#C3

C4=C5 Z: C3 and O6 on the same side